# Enthalpies of isomers of C11H6BrClF3NO, calculated (gas phase, 298.15 K, from a machine-learned potential, ±0.3 kcal/mol)

isomer	enthalpy above the lowest of these (kcal/mol)
N#CC[C@@H]1c2ccc(OC(F)(F)F)c(Cl)c2[C@H]1Br	0.3
N#CC[C@@H]1c2ccc(OC(F)(F)F)c(Cl)c2[C@@H]1Br	0.0